**Calculated geometry and vibrations of C=C[C@H](CC(C)=O)C[C@H](Cl)C=C, C10H15ClO (gas phase, Å, at the energy minimum)**

27
C=C[C@H](CC(C)=O)C[C@H](Cl)C=C C10H15ClO
H 3.1744 -3.8807 0.0837
H -1.2295 0.6870 2.8641
H 0.7674 -1.4780 1.4879
H -2.4434 -0.6954 3.0508
H -2.1301 0.1513 -1.5481
H 0.8071 2.5351 -0.8161
C -1.6430 0.9490 -0.9868
H 0.8539 -0.0199 -1.1875
H 1.8700 -3.5877 1.3601
C 0.2993 -0.5343 -0.3986
H -0.3357 1.1895 0.7092
H 0.3406 3.5402 -2.2030
C -0.8027 0.3696 0.1602
H -2.2536 -1.2057 0.6817
H -0.1582 -1.4155 -0.8593
H 2.8885 -1.5955 -0.7434
H -0.6459 3.5150 -0.7138
C -1.7918 -0.1190 2.4103
O -0.8061 1.5080 -3.1450
C -1.6822 -0.3865 1.1100
C -0.0347 2.9217 -1.3940
C -0.8273 1.7713 -1.9620
Cl 2.1671 0.3957 1.3443
C 2.2929 -1.9692 0.0816
C 2.4546 -3.2116 0.5310
C 1.2871 -1.0261 0.6456
H -2.4187 1.5919 -0.5629

Harmonic vibrations (cm^-1): 28, 50, 59, 69, 74, 88, 144, 148, 168, 244, 290, 291, 314, 348, 385, 418, 464, 492, 553, 580, 638, 689, 724, 812, 846, 874, 945, 946, 949, 956, 992, 1014, 1019, 1023, 1059, 1094, 1122, 1145, 1164, 1192, 1244, 1262, 1278, 1289, 1302, 1321, 1324, 1359, 1371, 1399, 1400, 1463, 1464, 1473, 1475, 1480, 1490, 1691, 1693, 1768, 3024, 3036, 3039, 3062, 3074, 3102, 3106, 3108, 3129, 3145, 3148, 3163, 3165, 3237, 3244
Zero-point energy: 6.183 eV
Entropy at 298.15 K (vibrations below 60 cm^-1 counted as 60): 507.1 J/(mol K)
Rotational constants (GHz): 0.941, 0.489, 0.434